**Calculated tautomeric equilibria (isolated molecules, 298.15 K, ±0.4 to 0.9 kcal/mol)**

tautomer A: tautomer B, ΔH (A to B) (kcal/mol), ΔG (A to B) (kcal/mol)
- O=C(CO)C(O)OC=C(O)O: O=C(O)COC(=O)C(O)CO, -38.6, -38.8
- O=C(O)COC(O)C(O)=CO: O=C(O)COC(=O)C(O)CO, -20.7, -21.2
- O=CC(O)C(O)OCC(=O)O: O=C(O)COC(=O)C(O)CO, -14.2, -14.4
- O=C(O)COC(O)C(=O)CO: O=C(O)COC(=O)C(O)CO, -16.0, -15.5
- C=CC1=C(O)OC(C=C)C1: C=CC1CC(C=C)C(=O)O1, -17.6, -16.8
- O=C1C=CC=C(NCc2ccccc2)C1: Oc1cccc(NCc2ccccc2)c1, -13.5, -12.2
- O=C1C=C(NCc2ccccc2)C=CC1: Oc1cccc(NCc2ccccc2)c1, -11.5, -10.0
- OC1=CC=CC(=NCc2ccccc2)C1: Oc1cccc(NCc2ccccc2)c1, -22.6, -22.1
- O=C1CC=CC(=NCc2ccccc2)C1: Oc1cccc(NCc2ccccc2)c1, -17.9, -17.3
- CCC(=Cc1cnc[nH]1)n1nc(F)nc1C(=O)c1nnns1: CCC(=Cc1c[nH]cn1)n1nc(F)nc1C(=O)c1nnns1, -3.2, -3.4
- C=CC=CC(C)=NC(C)=O: C=CC=CC(=C)NC(C)=O, -1.6, -1.3
- C=CC=CC(=C)NC(=C)O: C=CC=CC(=C)NC(C)=O, -23.4, -24.2
- C=CC=CC(=C)N=C(C)O: C=CC=CC(=C)NC(C)=O, -8.9, -9.8
- C=CC=CC(C)=NC(=C)O: C=CC=CC(=C)NC(C)=O, -18.2, -18.9
- OC(=Cc1ccccc1)Nc1cccc(F)c1: O=C(Cc1ccccc1)Nc1cccc(F)c1, -21.1, -21.3
- OC(Cc1ccccc1)=Nc1cccc(F)c1: O=C(Cc1ccccc1)Nc1cccc(F)c1, -11.7, -12.1
- CS(=O)(=O)c1ccc2c(c1)N=CC2C(=O)O: CS(=O)(=O)c1ccc2c(C(=O)O)c[nH]c2c1, -18.2, -18.1
- CS(=O)(=O)c1ccc2c(c1)N=CC2=C(O)O: CS(=O)(=O)c1ccc2c(C(=O)O)c[nH]c2c1, -29.4, -29.0
- CC(C)C=C(O)OO[N+](=O)[O-]: CC(C)CC(=O)OO[N+](=O)[O-], -23.3, -23.1
- C#CCNC(O)=C(S)CC(=N)O: C#CCNC(=O)C(S)CC(N)=O, -33.9, -33.7
- C#CCN=C(O)C(S)C=C(N)O: C#CCNC(=O)C(S)CC(N)=O, -37.6, -37.1
- C#CCN=C(O)C(S)CC(=N)O: C#CCNC(=O)C(S)CC(N)=O, -27.0, -27.3
- C#CCNC(O)=C(S)CC(N)=O: C#CCNC(=O)C(S)CC(N)=O, -18.1, -17.5
- C=C1NC=CC(C)=C1C: Cc1ccnc(C)c1C, -22.2, -22.3
- C(#CC1SCCc2ccccc21)CN=c1[nH]cc[nH]1: C(#CC1SCCc2ccccc21)CNc1ncc[nH]1, -8.2, -7.9
- C=C(O)NCNCNC(C)=O: CC(=O)NCNCNC(C)=O, -28.4, -29.4
- C=C(O)NCNCNC(=C)O: CC(=O)NCNCNC(C)=O, -54.6, -56.3
- C=C(O)NCNCN=C(C)O: CC(=O)NCNCNC(C)=O, -42.0, -42.9
- CC(O)=NCNCN=C(C)O: CC(=O)NCNCNC(C)=O, -28.9, -29.2